Electron affinities of radicals (computed, gas phase, 298.15 K, ±0.5 kcal/mol):

radical: anion | electron affinity (kcal/mol)
Fc1ccc2ccc([S])cc2n1: Fc1ccc2ccc([S-])cc2n1 | 64.7